Bond dissociation enthalpy by substituent (computed, gas phase, 298.15 K, ±0.018 eV)

substituent  molecule      product                bond dissociation enthalpy (eV)
methyl       CCOCF         CCO[CH]F + [H]         4.293
aminomethyl  NCCOCF        NCCO[CH]F + [H]        4.307
phenyl       FCOCc1ccccc1  F[CH]OCc1ccccc1 + [H]  4.315
formyl       O=CCOCF       O=CCO[CH]F + [H]       4.317
acetamido    CC(=O)NCOCF   CC(=O)NCO[CH]F + [H]   4.359